Relaxed molecules, calculated positions (Å). Atoms in the order of the SMILES, hydrogens last

## C[S@](=O)Cc1cccc([S@](C)=O)c1

atom x y z
C1 -2.629 0.877 -1.110
S2 -2.933 -0.001 0.423
O3 -2.195 0.737 1.478
C4 -1.959 -1.507 0.042
C5 -0.529 -1.204 -0.250
C6 -0.020 -1.290 -1.549
C7 1.294 -0.928 -1.822
C8 2.113 -0.443 -0.805
C9 1.595 -0.346 0.477
S10 2.639 0.302 1.779
C11 1.763 1.868 1.929
O12 3.954 0.607 1.168
C13 0.298 -0.746 0.773
H14 -3.155 1.825 -1.024
H15 -1.560 1.045 -1.221
H16 -3.028 0.303 -1.946
H17 -2.076 -2.111 0.942
H18 -2.465 -2.007 -0.785
H19 -0.656 -1.651 -2.347
H20 1.679 -1.015 -2.828
H21 3.136 -0.140 -0.982
H22 0.718 1.680 2.176
H23 2.252 2.430 2.721
H24 1.851 2.389 0.977
H25 -0.087 -0.674 1.781

Bonds of each atom but hydrogen, with their lengths:
C1: S2 1.793, H14 1.088, H15 1.088, H16 1.090
S2: C1 1.793, O3 1.484, C4 1.834
O3: S2 1.484
C4: S2 1.834, C5 1.491, H17 1.090, H18 1.091
C5: C4 1.491, C6 1.398, C13 1.393
C6: C5 1.398, C7 1.390, H19 1.082
C7: C6 1.390, C8 1.393, H20 1.081
C8: C7 1.393, C9 1.386, H21 1.082
C9: C8 1.386, S10 1.790, C13 1.389
S10: C9 1.790, C11 1.801, O12 1.482
C11: S10 1.801, H22 1.090, H23 1.087, H24 1.089
O12: S10 1.482
C13: C5 1.393, C9 1.389, H25 1.081

Angles: C1–S2–O3 106°, C1–S2–C4 98°, O3–S2–C4 107°, S2–C4–C5 113°, C4–C5–C6 121°, C4–C5–C13 120°, C6–C5–C13 119°, C5–C6–C7 121°, C6–C7–C8 120°, C7–C8–C9 119°, C8–C9–S10 119°, C8–C9–C13 122°, S10–C9–C13 120°, C9–S10–C11 95°, C9–S10–O12 107°, C11–S10–O12 107°, C5–C13–C9 120°

## C=C(/C=C\N)c1ccc([N+](=O)[O-])cc1

atom x y z
C1 -1.774 1.518 0.719
C2 -0.520 1.026 0.742
C3 0.448 1.320 1.801
C4 0.167 1.499 3.106
N5 -1.079 1.500 3.702
C6 -0.059 0.123 -0.341
C7 -0.479 0.307 -1.663
C8 -0.067 -0.552 -2.670
C9 0.780 -1.599 -2.341
N10 1.224 -2.510 -3.401
O11 0.812 -2.306 -4.534
O12 1.977 -3.421 -3.088
C13 1.231 -1.806 -1.048
C14 0.810 -0.933 -0.053
H15 -2.471 1.230 -0.055
H16 -2.110 2.237 1.452
H17 1.491 1.359 1.519
H18 0.982 1.697 3.790
H19 -1.816 1.067 3.168
H20 -1.084 1.230 4.669
H21 -1.119 1.144 -1.905
H22 -0.379 -0.418 -3.694
H23 1.891 -2.632 -0.837
H24 1.144 -1.080 0.964

Bonds of each atom but hydrogen, with their lengths:
C1: C2 1.347, H15 1.081, H16 1.080
C2: C1 1.347, C3 1.465, C6 1.484
C3: C2 1.465, C4 1.347, H17 1.081
C4: C3 1.347, N5 1.381, H18 1.082
N5: C4 1.381, H19 1.008, H20 1.004
C6: C2 1.484, C7 1.399, C14 1.398
C7: C6 1.399, C8 1.386, H21 1.081
C8: C7 1.386, C9 1.386, H22 1.079
C9: C8 1.386, N10 1.467, C13 1.385
N10: C9 1.467, O11 1.223, O12 1.223
O11: N10 1.223
O12: N10 1.223
C13: C9 1.385, C14 1.389, H23 1.078
C14: C6 1.398, C13 1.389, H24 1.080

Angles: C1–C2–C3 124°, C1–C2–C6 120°, C3–C2–C6 116°, C2–C3–C4 126°, C3–C4–N5 127°, C2–C6–C7 121°, C2–C6–C14 120°, C7–C6–C14 119°, C6–C7–C8 121°, C7–C8–C9 119°, C8–C9–N10 119°, C8–C9–C13 122°, N10–C9–C13 119°, C9–N10–O11 118°, C9–N10–O12 118°, O11–N10–O12 125°, C9–C13–C14 118°, C6–C14–C13 121°

C3=C4 Z: C2 and N5 on the same side

## O=C1C[C@H]1O

atom x y z
O1 0.628 -0.489 2.026
C2 0.478 -0.272 0.859
C3 0.542 -0.774 -0.519
C4 -0.104 0.599 -0.178
O5 -1.491 0.682 -0.308
H6 -0.139 -1.578 -0.767
H7 1.470 -0.750 -1.073
H8 0.459 1.464 -0.512
H9 -1.842 1.120 0.470

Bonds of each atom but hydrogen, with their lengths:
O1: C2 1.196
C2: O1 1.196, C3 1.468, C4 1.474
C3: C2 1.468, C4 1.555, H6 1.082, H7 1.081
C4: C2 1.474, C3 1.555, O5 1.396, H8 1.085
O5: C4 1.396, H9 0.959

Angles: O1–C2–C3 148°, O1–C2–C4 147°, C3–C2–C4 64°, C2–C3–C4 58°, C2–C4–C3 58°, C2–C4–O5 120°, C3–C4–O5 116°

## CCC(=N)OCc1ccncc1

atom x y z
C1 0.022 -3.078 1.401
C2 -0.604 -2.997 0.010
C3 -1.274 -1.677 -0.235
N4 -2.503 -1.435 -0.444
O5 -0.374 -0.672 -0.200
C6 -0.904 0.631 -0.405
C7 0.212 1.631 -0.348
C8 1.546 1.276 -0.209
C9 2.507 2.282 -0.174
N10 2.233 3.584 -0.265
C11 0.945 3.912 -0.398
C12 -0.087 2.987 -0.445
H13 0.774 -2.304 1.530
H14 0.496 -4.046 1.547
H15 -0.735 -2.950 2.173
H16 0.167 -3.132 -0.749
H17 -1.343 -3.786 -0.124
H18 -3.029 -2.303 -0.437
H19 -1.409 0.669 -1.371
H20 -1.654 0.843 0.357
H21 1.836 0.239 -0.128
H22 3.554 2.026 -0.066
H23 0.730 4.971 -0.470
H24 -1.110 3.324 -0.552

Bonds of each atom but hydrogen, with their lengths:
C1: C2 1.528, H13 1.087, H14 1.088, H15 1.089
C2: C1 1.528, C3 1.500, H16 1.090, H17 1.089
C3: C2 1.500, N4 1.270, O5 1.350
N4: C3 1.270, H18 1.015
O5: C3 1.350, C6 1.422
C6: O5 1.422, C7 1.500, H19 1.091, H20 1.090
C7: C6 1.500, C8 1.387, C12 1.392
C8: C7 1.387, C9 1.392, H21 1.080
C9: C8 1.392, N10 1.334, H22 1.083
N10: C9 1.334, C11 1.336
C11: N10 1.336, C12 1.387, H23 1.083
C12: C7 1.392, C11 1.387, H24 1.082

Angles: C1–C2–C3 112°, C2–C3–N4 129°, C2–C3–O5 111°, N4–C3–O5 121°, C3–O5–C6 115°, O5–C6–C7 109°, C6–C7–C8 123°, C6–C7–C12 119°, C8–C7–C12 118°, C7–C8–C9 119°, C8–C9–N10 124°, C9–N10–C11 116°, N10–C11–C12 124°, C7–C12–C11 119°

## C/N=C(/CCl)C(N)=O

atom x y z
C1 -0.610 -1.373 1.468
N2 0.006 -0.061 1.385
C3 0.392 0.389 0.262
C4 1.096 1.709 0.218
Cl5 0.163 2.862 -0.788
C6 0.304 -0.340 -1.066
N7 -0.929 -0.404 -1.624
O8 1.298 -0.840 -1.554
H9 -0.050 -1.956 2.197
H10 -1.619 -1.252 1.861
H11 -0.652 -1.921 0.526
H12 1.169 2.119 1.219
H13 2.073 1.611 -0.246
H14 -1.652 0.211 -1.296
H15 -0.990 -0.753 -2.564

Bonds of each atom but hydrogen, with their lengths:
C1: N2 1.452, H9 1.089, H10 1.090, H11 1.091
N2: C1 1.452, C3 1.270
C3: N2 1.270, C4 1.497, C6 1.517
C4: C3 1.497, Cl5 1.792, H12 1.084, H13 1.086
Cl5: C4 1.792
C6: C3 1.517, N7 1.355, O8 1.215
N7: C6 1.355, H14 1.004, H15 1.005
O8: C6 1.215

Angles: C1–N2–C3 120°, N2–C3–C4 119°, N2–C3–C6 126°, C4–C3–C6 115°, C3–C4–Cl5 110°, C3–C6–N7 116°, C3–C6–O8 120°, N7–C6–O8 124°

N2=C3 E: C1 and C4 on opposite sides

## CC(=O)/C=C/[C@H]1C[C@H]1S(C)(=O)=O

atom x y z
C1 0.904 3.130 0.143
C2 -0.593 2.953 0.104
O3 -1.347 3.860 0.404
C4 -1.153 1.647 -0.308
C5 -0.404 0.585 -0.629
C6 -0.979 -0.707 -1.039
C7 -0.202 -1.627 -1.941
C8 -0.439 -2.032 -0.520
S9 0.945 -2.124 0.557
C10 0.313 -1.515 2.087
O11 1.945 -1.204 0.094
O12 1.269 -3.508 0.726
H13 1.127 4.121 0.524
H14 1.371 2.377 0.777
H15 1.323 3.020 -0.856
H16 -2.236 1.603 -0.330
H17 0.676 0.645 -0.595
H18 -2.055 -0.708 -1.157
H19 -0.732 -2.173 -2.706
H20 0.804 -1.318 -2.184
H21 -1.156 -2.815 -0.315
H22 -0.502 -2.158 2.411
H23 -0.019 -0.489 1.955
H24 1.137 -1.566 2.795

Bonds of each atom but hydrogen, with their lengths:
C1: C2 1.508, H13 1.085, H14 1.090, H15 1.089
C2: C1 1.508, O3 1.217, C4 1.480
O3: C2 1.217
C4: C2 1.480, C5 1.339, H16 1.084
C5: C4 1.339, C6 1.472, H17 1.082
C6: C5 1.472, C7 1.505, C8 1.522, H18 1.082
C7: C6 1.505, C8 1.496, H19 1.079, H20 1.080
C8: C6 1.522, C7 1.496, S9 1.756, H21 1.081
S9: C8 1.756, C10 1.764, O11 1.436, O12 1.431
C10: S9 1.764, H22 1.087, H23 1.086, H24 1.088
O11: S9 1.436
O12: S9 1.431

Angles: C1–C2–O3 121°, C1–C2–C4 119°, O3–C2–C4 119°, C2–C4–C5 124°, C4–C5–C6 123°, C5–C6–C7 120°, C5–C6–C8 122°, C7–C6–C8 59°, C6–C7–C8 61°, C6–C8–C7 60°, C6–C8–S9 122°, C7–C8–S9 118°, C8–S9–C10 103°, C8–S9–O11 109°, C8–S9–O12 108°, C10–S9–O11 108°, C10–S9–O12 108°, O11–S9–O12 120°

C4=C5 E: C2 and C6 on opposite sides